# Isomers, computed (gas phase, 298.15 K, ±0.012 eV)

## C12H13N3O3

isomer: enthalpy above the lowest of these (eV)
C=C[C@@H](N/C=C/c1ccc([N+](=O)[O-])cc1)C(N)=O: 0.000
C=C[C@@H](N/C=C\c1ccc([N+](=O)[O-])cc1)C(N)=O: 0.013

## C4H8FNO2

CC(=O)NCOCF: 0.000
NC(=O)COCCF: 0.191
ON1CCO[C@@H](F)C1: 2.070

## C15H16

CC#C[C@@H]1C=CCC[C@H]1c1ccccc1: 0.000
CC#C[C@@H]1C=CCC[C@@H]1c1ccccc1: 0.024